**Computed conformers (gas phase, atoms numbered as in the SMILES, hydrogens last, ±0.1 kcal/mol)**

C=CC[C@H](/C=C\c1ccc([N+](=O)[O-])cc1)OC=C:

{"conformer": "1", "shape": "C1-C2-C3-C4 121°; C2-C3-C4-C5 -174°; C3-C4-C5-C6 109°; C5-C6-C7-C8 -40°; C9-C10-N11-O12 1°", "energy_above_the_lowest_kcal_per_mol": 0.00}
{"conformer": "2", "shape": "C1-C2-C3-C4 118°; C2-C3-C4-C5 -68°; C3-C4-C5-C6 142°; C5-C6-C7-C8 -142°; C9-C10-N11-O12 0°", "energy_above_the_lowest_kcal_per_mol": 0.99}
{"conformer": "3", "shape": "C1-C2-C3-C4 -110°; C2-C3-C4-C5 -56°; C3-C4-C5-C6 -106°; C5-C6-C7-C8 -136°; C9-C10-N11-O12 1°", "energy_above_the_lowest_kcal_per_mol": 2.93}
{"conformer": "4", "shape": "C1-C2-C3-C4 -121°; C2-C3-C4-C5 -171°; C3-C4-C5-C6 -107°; C5-C6-C7-C8 -135°; C9-C10-N11-O12 1°", "energy_above_the_lowest_kcal_per_mol": 2.94}

C[C@H](CC=O)c1ccncc1:

{"conformer": "1", "shape": "C1-C2-C3-C4 165°; C2-C3-C4-O5 -10°; C1-C2-C6-C7 -125°", "energy_above_the_lowest_kcal_per_mol": 0.00}
{"conformer": "2", "shape": "C1-C2-C3-C4 72°; C2-C3-C4-O5 6°; C1-C2-C6-C7 -119°", "energy_above_the_lowest_kcal_per_mol": 0.00}
{"conformer": "3", "shape": "C1-C2-C3-C4 66°; C2-C3-C4-O5 -119°; C1-C2-C6-C7 64°", "energy_above_the_lowest_kcal_per_mol": 0.91}
{"conformer": "4", "shape": "C1-C2-C3-C4 179°; C2-C3-C4-O5 137°; C1-C2-C6-C7 -101°", "energy_above_the_lowest_kcal_per_mol": 1.07}
{"conformer": "5", "shape": "C1-C2-C3-C4 -66°; C2-C3-C4-O5 107°; C1-C2-C6-C7 25°", "energy_above_the_lowest_kcal_per_mol": 1.61}